Bond lengths and angles (computed, gas phase, atoms numbered as in the SMILES, hydrogens last)

C=C([SiH3])/C=C\c1ccc(N)cc1

bond: length (Å)
C1=C2: 1.347
C2-Si3: 1.878
C2-C4: 1.468
C4=C5: 1.345
C5-C6: 1.468
C6:C7: 1.400
C7:C8: 1.384
C8:C9: 1.399
C9-N10: 1.395
C9:C11: 1.394
C11:C12: 1.389
C12:C6: 1.396

angle: value (degrees)
C1-C2-Si3: 116.0
C1-C2-C4: 118.3
Si3-C2-C4: 125.3
C2-C4-C5: 128.7
C4-C5-C6: 127.0
C5-C6-C7: 120.5
C5-C6-C12: 121.7
C7-C6-C12: 117.7
C6-C7-C8: 121.3
C7-C8-C9: 120.5
C8-C9-N10: 120.4
C8-C9-C11: 118.6
N10-C9-C11: 120.8
C9-C11-C12: 120.5

C=C([SiH3])/C=C/c1ccco1

bond: length (Å)
C1=C2: 1.348
C2-Si3: 1.867
C2-C4: 1.457
C4=C5: 1.346
C5-C6: 1.440
C6:C7: 1.365
C7:C8: 1.428
C8:C9: 1.355
C9:O10: 1.359
O10:C6: 1.364

angle: value (degrees)
C1-C2-Si3: 118.7
C1-C2-C4: 119.6
Si3-C2-C4: 121.7
C2-C4-C5: 124.4
C4-C5-C6: 124.7
C5-C6-C7: 131.7
C5-C6-O10: 118.5
C7-C6-O10: 109.8
C6-C7-C8: 106.5
C7-C8-C9: 105.9
C8-C9-O10: 110.8
C9-O10-C6: 107.0

C=C([SiH3])/C=C\c1ccco1

bond: length (Å)
C1=C2: 1.340
C2-Si3: 1.867
C2-C4: 1.480
C4=C5: 1.343
C5-C6: 1.446
C6:C7: 1.367
C7:C8: 1.427
C8:C9: 1.356
C9:O10: 1.355
O10:C6: 1.370

angle: value (degrees)
C1-C2-Si3: 121.0
C1-C2-C4: 121.7
Si3-C2-C4: 117.3
C2-C4-C5: 126.1
C4-C5-C6: 127.2
C5-C6-C7: 136.3
C5-C6-O10: 114.3
C7-C6-O10: 109.4
C6-C7-C8: 106.6
C7-C8-C9: 106.1
C8-C9-O10: 110.6
C9-O10-C6: 107.3

C=CC(=C)C(C)(C)C

bond: length (Å)
C1=C2: 1.336
C2-C3: 1.477
C3=C4: 1.339
C3-C5: 1.523
C5-C6: 1.525
C5-C7: 1.534
C5-C8: 1.532

angle: value (degrees)
C1-C2-C3: 124.4
C2-C3-C4: 119.7
C2-C3-C5: 116.7
C4-C3-C5: 123.7
C3-C5-C6: 112.0
C3-C5-C7: 109.5
C3-C5-C8: 109.1
C6-C5-C7: 108.3
C6-C5-C8: 108.7
C7-C5-C8: 109.2

C=CC(=C)C(F)F

bond: length (Å)
C1=C2: 1.337
C2-C3: 1.461
C3=C4: 1.339
C3-C5: 1.498
C5-F6: 1.361
C5-F7: 1.361

angle: value (degrees)
C1-C2-C3: 126.1
C2-C3-C4: 121.9
C2-C3-C5: 120.5
C4-C3-C5: 117.6
C3-C5-F6: 111.1
C3-C5-F7: 111.1
F6-C5-F7: 106.5

C=CC(=C)C1CC1

bond: length (Å)
C1=C2: 1.338
C2-C3: 1.465
C3=C4: 1.341
C3-C5: 1.487
C5-C6: 1.499
C6-C7: 1.503
C7-C5: 1.507

angle: value (degrees)
C1-C2-C3: 124.9
C2-C3-C4: 119.8
C2-C3-C5: 117.7
C4-C3-C5: 122.6
C3-C5-C6: 121.5
C3-C5-C7: 119.5
C6-C5-C7: 60.0
C5-C6-C7: 60.3
C6-C7-C5: 59.7